Calculated conformers (gas phase, atoms numbered as in the SMILES, hydrogens last, machine-learned potential, ±0.4 kJ/mol):

**CC(=O)N[C@@]1(O)NCC[C@](C=O)(P(C)C)[C@H]1C(=O)c1nnnn1C**

conformer: shape | ΔE (kJ/mol)
1: C1-C2-N4-C5 172°; C2-N4-C5-O6 41°; N4-C5-O6-H29 -40°; C9-C10-C11-O12 141°; C9-C10-P13-C14 87°; N4 on C5 equatorial; O6 on C5 axial; C11 on C10 equatorial; P13 on C10 axial; C17 on C16 axial; hydrogen bond O6-H···O3 1.75 Å | 0.0
2: C1-C2-N4-C5 175°; C2-N4-C5-O6 -55°; N4-C5-O6-H29 56°; C9-C10-C11-O12 141°; C9-C10-P13-C14 -46°; N4 on C5 equatorial; O6 on C5 axial; C11 on C10 equatorial; P13 on C10 axial; C17 on C16 axial; hydrogen bond N4-H···N20 1.99 Å; hydrogen bond O6-H···O3 2.05 Å; hydrogen bond N7-H···O3 2.26 Å | 7.4
3: C1-C2-N4-C5 171°; C2-N4-C5-O6 40°; N4-C5-O6-H29 -38°; C9-C10-C11-O12 138°; C9-C10-P13-C14 -49°; N4 on C5 equatorial; O6 on C5 axial; C11 on C10 equatorial; P13 on C10 axial; C17 on C16 axial; hydrogen bond O6-H···O3 1.73 Å | 11.4
4: C1-C2-N4-C5 -178°; C2-N4-C5-O6 52°; N4-C5-O6-H29 -52°; C9-C10-C11-O12 150°; C9-C10-P13-C14 -174°; N4 on C5 equatorial; O6 on C5 axial; C11 on C10 equatorial; P13 on C10 axial; C17 on C16 axial; hydrogen bond O6-H···O3 2.03 Å | 13.7

**CSc1csc(N(C)[C@@H](C=O)C(=O)O)n1**

1: C1-S2-C3-C4 0°; S5-C6-N7-C8 14°; C6-N7-C9-C10 143°; N7-C9-C10-O11 -4°; N7-C9-C12-O13 -1° | 0.0
2: C1-S2-C3-C4 -138°; S5-C6-N7-C8 24°; C6-N7-C9-C10 149°; N7-C9-C10-O11 -13°; N7-C9-C12-O13 -113°; hydrogen bond O14-H···N15 1.83 Å | 1.0
3: C1-S2-C3-C4 -1°; S5-C6-N7-C8 17°; C6-N7-C9-C10 154°; N7-C9-C10-O11 127°; N7-C9-C12-O13 -17° | 1.6
4: C1-S2-C3-C4 137°; S5-C6-N7-C8 -14°; C6-N7-C9-C10 96°; N7-C9-C10-O11 -11°; N7-C9-C12-O13 -169° | 4.5
5: C1-S2-C3-C4 -172°; S5-C6-N7-C8 -17°; C6-N7-C9-C10 90°; N7-C9-C10-O11 -13°; N7-C9-C12-O13 -158° | 8.0

**Cc1cc(C(F)(F)F)cc(N(COc2nnon2)B(O)O)n1**

1: C3-C4-C5-F6 74°; C9-C10-N11-C12 -7°; C10-N11-C12-O13 78°; N11-C12-O13-C14 179°; C12-O13-C14-N15 -179°; hydrogen bond O20-H···N22 1.80 Å | 0.0
2: C3-C4-C5-F6 -160°; C9-C10-N11-C12 -6°; C10-N11-C12-O13 77°; N11-C12-O13-C14 179°; C12-O13-C14-N15 -178°; hydrogen bond O21-H···N22 1.80 Å | 0.2
3: C3-C4-C5-F6 -42°; C9-C10-N11-C12 -177°; C10-N11-C12-O13 71°; N11-C12-O13-C14 64°; C12-O13-C14-N15 180° | 35.2
4: C3-C4-C5-F6 168°; C9-C10-N11-C12 -145°; C10-N11-C12-O13 108°; N11-C12-O13-C14 -73°; C12-O13-C14-N15 178° | 36.9
5: C3-C4-C5-F6 86°; C9-C10-N11-C12 -142°; C10-N11-C12-O13 107°; N11-C12-O13-C14 -69°; C12-O13-C14-N15 -18° | 41.9

**C[C@@H](c1cnco1)[N+](=O)[O-]**

1: C1-C2-C3-C4 92°; C1-C2-N8-O9 -60° | 0.0
2: C1-C2-C3-C4 76°; C1-C2-N8-O9 -59° | 0.1

**OCc1ncccc1Br**

1: H10-O1-C2-C3 0°; O1-C2-C3-N4 0°; hydrogen bond O1-H···N4 1.97 Å | 0.0
2: H10-O1-C2-C3 170°; O1-C2-C3-N4 106° | 20.7
3: H10-O1-C2-C3 -178°; O1-C2-C3-N4 -1° | 27.9

**C=CC[C@@H]1CCC=C[C@@H]1SC**

1: C1-C2-C3-C4 -116°; C2-C3-C4-C5 -172°; C8-C9-S10-C11 -51° | 0.0
2: C1-C2-C3-C4 120°; C2-C3-C4-C5 -66°; C8-C9-S10-C11 145° | 0.1
3: C1-C2-C3-C4 110°; C2-C3-C4-C5 -176°; C8-C9-S10-C11 -57° | 1.3
4: C1-C2-C3-C4 11°; C2-C3-C4-C5 -168°; C8-C9-S10-C11 142° | 2.6
5: C1-C2-C3-C4 123°; C2-C3-C4-C5 -59°; C8-C9-S10-C11 76° | 4.0